Calculated positions (Å) and forces (eV/Å, ±0.009), distorted molecules. Atoms in the order of the SMILES, hydrogens last

**CC(=O)O[C@H]1COC(=O)[C@H]1P(C)C**

Energy above the relaxed shape: 1.377 eV

atom x y z Fx Fy Fz
C1 3.530 -0.459 0.279 0.938 -0.021 -2.066
C2 2.481 0.512 -0.086 -1.932 0.917 0.369
O3 2.341 1.640 0.355 0.427 -1.577 -0.839
O4 1.504 -0.041 -0.953 3.843 -0.877 1.699
C5 0.498 0.797 -1.185 -3.938 1.359 -2.310
C6 -0.420 0.051 -2.335 2.369 2.294 2.042
O7 -1.712 0.507 -2.021 -1.542 -1.615 -3.064
C8 -1.908 0.934 -0.832 -3.133 1.727 5.241
O9 -3.049 1.223 -0.299 4.471 -1.136 -2.787
C10 -0.585 0.941 -0.089 0.530 1.188 0.954
P11 -0.498 -0.372 1.240 0.403 -0.211 -0.465
C12 -1.749 0.231 2.383 -1.783 -0.969 1.421
C13 -1.424 -1.744 0.448 1.760 0.522 -0.786
H14 3.140 -1.298 0.819 -0.317 -0.365 0.219
H15 4.032 -0.815 -0.671 -0.621 0.178 1.073
H16 4.256 0.080 0.842 0.509 0.162 0.572
H17 0.838 1.820 -1.535 -0.351 -1.173 0.349
H18 -0.148 0.433 -3.287 -0.040 0.231 -0.890
H19 -0.172 -1.003 -2.291 -0.907 -0.307 0.279
H20 -0.435 1.875 0.520 -0.349 -0.720 -0.761
H21 -1.880 -0.614 3.203 0.247 1.784 -1.525
H22 -1.434 1.160 2.869 0.120 -0.278 0.070
H23 -2.756 0.443 1.916 1.081 -0.392 0.361
H24 -2.350 -1.449 0.047 -1.333 0.348 -0.341
H25 -0.812 -2.165 -0.359 -0.065 0.069 0.152
H26 -1.525 -2.493 1.173 -0.387 -1.138 1.031

**CS(=O)(=O)O/C=C/N**

Energy above the relaxed shape: 0.300 eV

atom x y z Fx Fy Fz
C1 -0.887 -1.505 1.269 0.033 1.738 -0.238
S2 -0.024 -0.106 1.981 1.054 -0.953 -2.096
O3 -0.918 0.976 2.108 -0.572 0.662 0.303
O4 0.801 -0.567 3.023 0.274 -0.044 0.742
O5 1.047 0.255 0.767 -1.206 0.030 0.989
C6 0.461 0.932 -0.314 1.765 -2.973 -2.977
C7 0.698 0.348 -1.570 -1.632 2.821 2.934
N8 0.195 0.891 -2.746 -0.046 -0.090 0.085
H9 -1.341 -1.167 0.345 -0.052 0.052 -0.080
H10 -1.646 -1.753 1.974 -0.460 -0.424 0.520
H11 -0.183 -2.269 1.078 0.628 -0.836 0.038
H12 -0.025 1.839 -0.110 -0.541 0.970 0.172
H13 1.207 -0.570 -1.643 0.549 -0.843 -0.016
H14 0.802 0.743 -3.528 0.028 0.142 -0.299
H15 -0.132 1.846 -2.673 0.177 -0.255 -0.077

**CCC(=O)[C@H](O)c1ccc(Cl)cc1**

Energy above the relaxed shape: 1.701 eV

atom x y z Fx Fy Fz
C1 2.258 0.745 2.520 3.355 1.691 -6.617
C2 1.113 0.789 1.524 -1.024 -1.019 2.041
C3 0.237 -0.410 1.704 -1.211 -1.612 -0.580
O4 0.492 -1.410 2.362 0.018 1.302 -0.554
C5 -1.195 -0.405 0.897 2.694 -3.322 2.547
O6 -1.782 -1.663 1.216 -1.076 0.726 -0.678
C7 -0.985 -0.287 -0.532 0.224 1.743 -1.523
C8 -1.127 1.030 -1.111 -0.132 -2.753 -0.107
C9 -0.974 1.186 -2.475 0.147 1.657 1.928
C10 -0.535 0.153 -3.188 1.063 -1.238 -3.990
Cl11 -0.223 0.409 -4.971 -0.273 -0.161 1.431
C12 -0.306 -1.079 -2.699 0.352 -5.073 1.756
C13 -0.556 -1.377 -1.301 -0.549 5.577 -3.082
H14 1.992 0.751 3.455 -1.549 0.199 5.029
H15 2.886 -0.115 2.312 -0.208 -0.360 0.146
H16 2.980 1.607 2.250 -1.231 -1.021 0.876
H17 0.419 1.611 1.634 0.107 0.652 0.212
H18 1.346 0.766 0.503 0.916 0.146 -1.448
H19 -1.661 0.384 1.395 -1.448 1.339 0.294
H20 -1.211 -2.217 1.752 0.602 0.460 0.251
H21 -1.481 1.811 -0.499 -0.231 0.867 0.566
H22 -0.991 2.128 -2.940 -0.469 1.092 -0.379
H23 -0.005 -2.053 -3.278 -0.470 2.526 0.552
H24 -0.472 -2.292 -0.915 0.390 -3.419 1.329

**C#CC[C@H](Cc1ccc(N)cc1)N=O**

Energy above the relaxed shape: 1.798 eV

atom x y z Fx Fy Fz
C1 -2.547 3.106 -0.452 1.236 -8.174 -2.047
C2 -2.359 1.867 -0.771 -1.157 8.623 2.583
C3 -2.160 0.506 -1.048 1.022 -1.211 -1.938
C4 -2.346 -0.412 0.080 -1.494 0.165 3.620
C5 -1.290 -0.103 1.189 -0.983 -2.389 2.668
C6 0.158 -0.244 0.847 -0.486 -1.800 -1.633
C7 0.750 -1.551 0.728 3.019 3.898 -1.245
C8 2.120 -1.576 0.226 -4.318 -2.435 1.641
C9 2.757 -0.418 -0.152 1.089 -3.424 1.007
N10 4.036 -0.578 -0.527 3.156 1.132 -1.256
C11 2.179 0.762 -0.006 -0.567 3.794 -1.162
C12 0.837 0.844 0.338 0.574 0.991 1.420
N13 -2.272 -1.865 -0.196 -0.509 1.341 2.249
O14 -2.010 -2.041 -1.319 0.839 -1.713 -3.613
H15 -2.683 4.093 -0.203 -0.236 1.553 0.327
H16 -1.166 0.343 -1.490 -0.087 0.107 0.179
H17 -2.826 0.262 -1.836 -0.758 -0.509 -0.903
H18 -3.430 -0.306 0.530 2.039 -0.033 -0.551
H19 -1.529 0.871 1.571 0.057 0.514 0.163
H20 -1.455 -0.856 2.100 -0.064 1.514 -1.848
H21 0.212 -2.387 1.021 -0.647 -1.590 0.482
H22 2.536 -2.598 0.220 0.354 0.901 -0.338
H23 4.656 0.219 -0.457 -0.436 0.005 -0.146
H24 4.570 -1.393 -0.309 -0.481 -0.520 0.205
H25 2.806 1.644 -0.325 -1.087 -0.724 0.541
H26 0.395 1.822 0.502 -0.075 -0.016 -0.406

**C=C/C=C(/OC)C(=O)CC**

Energy above the relaxed shape: 8.317 eV

atom x y z Fx Fy Fz
C1 2.723 2.039 1.467 10.126 3.830 2.792
C2 1.673 1.642 0.963 -9.785 5.419 1.606
C3 1.519 0.433 0.599 0.208 -14.779 -8.231
C4 0.439 -0.367 -0.192 3.269 14.304 7.283
O5 0.409 -1.461 -0.665 -4.716 -6.203 -2.926
C6 1.372 -2.384 -0.635 7.714 8.317 2.038
C7 -0.816 0.492 -0.100 -2.849 -6.290 -1.489
O8 -1.189 1.530 0.322 1.408 3.138 1.099
C9 -1.964 -0.413 -0.583 -4.374 -2.125 5.460
C10 -3.444 0.236 -0.361 -0.719 -3.065 2.143
H11 2.827 3.064 1.956 0.104 -1.688 -0.702
H12 3.702 1.388 1.209 -2.029 1.716 1.079
H13 0.638 2.181 1.234 2.429 -0.689 -0.980
H14 2.561 -0.221 0.336 -2.182 1.836 1.398
H15 1.965 -2.183 0.348 -1.259 -2.039 -1.153
H16 2.225 -1.606 -1.282 -1.070 -2.855 0.945
H17 1.208 -3.175 -1.186 -1.034 -4.215 -1.875
H18 -2.190 -1.580 -0.002 1.610 3.292 -1.350
H19 -1.776 -0.692 -1.533 0.082 -0.844 -3.433
H20 -4.269 -0.388 -0.817 1.143 -0.231 0.615
H21 -3.925 0.497 0.743 2.117 -0.486 -2.785
H22 -3.476 0.988 -1.025 -0.195 3.657 -1.531

**C#C/N=C\C=C\C(F)F**

Energy above the relaxed shape: 3.522 eV

atom x y z Fx Fy Fz
C1 1.511 1.158 -2.999 0.149 4.982 -0.649
C2 1.526 0.312 -2.091 -0.992 -1.294 -1.781
N3 1.452 -1.004 -1.694 1.410 0.581 2.177
C4 1.021 -1.222 -0.445 -1.042 7.320 -6.723
C5 0.074 -0.265 0.030 1.307 -1.267 1.587
C6 -0.568 -0.520 1.127 -1.712 -3.580 3.710
C7 -1.612 0.298 1.696 3.125 3.299 4.161
F8 -1.026 0.636 3.119 -0.179 -0.598 -1.778
F9 -2.698 -0.245 2.066 -2.457 -1.470 -0.544
H10 1.502 2.446 -3.452 0.065 -5.034 1.692
H11 1.202 -2.073 -0.071 0.865 -6.291 2.941
H12 -0.132 0.665 -0.352 0.037 1.725 -1.798
H13 -0.449 -1.470 1.815 0.060 1.733 -1.753
H14 -1.661 1.355 1.470 -0.639 -0.105 -1.242